# Reaction enthalpies from bond strengths (computed, isolated molecules, 298.15 K, bond dissociation enthalpies in kJ/mol, machine-learned potential, ±2 kJ/mol)

C=C(C)CC(OC)OC + hydrogen, [H][H] → propene, C=CC + COC(C)OC
Broken: C-C in C=C(C)CC(OC)OC 416.2, H-H in hydrogen, [H][H] 435.4
Formed: C-H in propene, C=CC 450.4, C-H in COC(C)OC 430.6
ΔH = 851.6 - 881.0 = -29.4 kJ/mol